Calculated conformers of O=C(N[C@H]1CC[C@H]2CCOC[C@@H]2C1)c1nnc[nH]1 (isolated molecules, atoms numbered as in the SMILES, hydrogens last, ±0.4 kJ/mol):

{"conformer": "1", "shape": "O1-C2-N3-C4 -1°; C2-N3-C4-C5 162°; O1-C2-C14-N15 -180°; N3 on C4 axial; C8 on C7 equatorial; C11 on C12 equatorial; C6 on C7 equatorial; C13 on C12 equatorial", "energy_above_the_lowest_kj_per_mol": 0.0}
{"conformer": "2", "shape": "O1-C2-N3-C4 1°; C2-N3-C4-C5 81°; O1-C2-C14-N15 -180°", "energy_above_the_lowest_kj_per_mol": 22.1}
{"conformer": "3", "shape": "O1-C2-N3-C4 -2°; C2-N3-C4-C5 154°; O1-C2-C14-N15 180°", "energy_above_the_lowest_kj_per_mol": 23.4}
{"conformer": "4", "shape": "O1-C2-N3-C4 -1°; C2-N3-C4-C5 163°; O1-C2-C14-N15 179°", "energy_above_the_lowest_kj_per_mol": 24.1}
{"conformer": "5", "shape": "O1-C2-N3-C4 0°; C2-N3-C4-C5 -61°; O1-C2-C14-N15 180°", "energy_above_the_lowest_kj_per_mol": 28.2}